Electron affinities of radicals, computed (isolated molecules, 298.15 K, ±0.5 kcal/mol):

{"radical": "CC[CH]C(=O)c1cccc(C=O)c1", "anion": "CC[CH-]C(=O)c1cccc(C=O)c1", "electron_affinity_kcal_per_mol": 52.2}
{"radical": "CSCCC([S])CC1CC1", "anion": "CSCCC([S-])CC1CC1", "electron_affinity_kcal_per_mol": 51.5}